**Car of single atoms of O and Si, Si16O10, calculated**

Start (Å):
O (-6.30, -0.04, -0.01); Si (-4.42, 0.02, 0.02); O (-2.58, 0.11, -0.11); Si (-0.73, -0.10, -0.02); Si (1.19, -0.02, -0.02); O (3.06, 0.06, -0.00); Si (4.89, 0.01, -0.04); O (6.25, 0.41, -0.00); O (6.30, 2.18, 0.10); Si (4.76, 2.55, 0.06); O (2.92, 2.70, 0.06); O (2.22, 4.31, -0.01); O (0.77, 4.94, -0.08); O (-1.17, 5.10, 0.09); Si (-2.63, 4.64, 0.01); O (-3.62, 3.00, 0.01); Si (-5.01, 2.43, 0.07); Si (-6.32, 1.93, -0.03); Si (-1.97, -1.93, 0.07); Si (-5.47, -1.84, -0.01); Si (-4.69, -3.41, 0.03); Si (-2.92, -3.47, 0.04); Si (5.47, -1.85, 0.08); Si (2.03, -1.95, -0.02); Si (2.79, -3.46, 0.03); Si (4.74, -3.43, 0.01)

Relaxed: Si16O8 and O2
Energy released: 1440 kcal/mol, ±2%

Relaxed positions (Å):
O (-4.26, -1.05, 1.68); Si (-3.25, -0.34, -0.72); O (-2.12, 0.11, -1.86); Si (-0.60, 0.29, -1.21); Si (1.15, 2.60, -2.31); O (2.29, 2.30, -1.13); Si (2.87, 0.91, -0.52); O (4.25, 1.22, 0.40); O (3.81, 0.78, 3.24); Si (3.45, 0.84, 1.78); O (2.08, 0.52, 0.93); O (1.66, 3.37, 2.13); O (0.47, 3.18, 1.96); O (-0.38, 2.04, -1.21); Si (-1.32, 3.42, -0.74); O (-2.44, 2.79, 0.24); Si (-2.90, 1.46, 1.16); Si (-5.02, 0.30, 1.00); Si (-1.20, -0.09, 1.07); Si (-2.94, -1.86, 1.04); Si (-2.00, -3.87, 1.67); Si (-0.84, -2.04, 2.26); Si (3.05, -0.77, -2.08); Si (0.99, 0.22, -3.14); Si (0.86, -1.62, -1.50); Si (1.88, -1.79, -3.83)

Heated to 2200 K, 1.5 ps at each temperature: Si16O10

* * *

**Stick-man of single atoms of C and O, C9O10**

Start (Å):
O 1.52 0.02 -0.04
C 0.75 1.35 0.05
O -0.94 1.38 0.01
C -1.55 -0.07 0.01
O -0.80 -1.42 -0.03
C 0.90 -1.35 -0.02
O -0.01 -3.14 -0.02
C -0.06 -4.79 -0.04
O -0.15 -6.26 -0.10
C -3.63 -1.39 0.03
O -2.24 -2.11 -0.03
C 2.19 -2.43 -0.05
O 3.82 -1.92 -0.01
C -2.60 -10.62 0.01
O -1.85 -9.34 0.08
C -1.09 -8.21 -0.08
O 1.13 -8.28 0.05
C 1.95 -9.44 0.04
O 2.67 -10.65 0.07

Relaxed: C4O4, 2 CO2, C2O and CO (carbon monoxide)
Energy released: 32.3 eV, ±2%

Relaxed positions (Å):
O 1.85 -1.32 0.65
C 1.30 -0.13 0.87
O 0.33 0.16 -0.05
C -0.42 -0.75 -0.74
O 0.24 -1.90 -0.89
C 1.49 -2.08 -0.42
O -0.09 -4.10 1.21
C -0.63 -5.10 0.99
O -1.20 -6.08 0.77
C -3.45 -3.04 -1.07
O -2.49 -3.58 -0.82
C 2.33 -3.09 -0.98
O 3.44 -3.35 -0.60
C -3.03 -8.81 0.38
O -3.63 -7.72 0.22
C -4.21 -6.62 0.07
O 1.92 -6.22 0.19
C 2.72 -7.06 0.11
O 3.52 -7.90 0.04

Heated to 2200 K, 1.5 ps at each temperature: C2O, 2 CO2 (carbon dioxide) and 5 CO (carbon monoxide)

* * *

**Table of single atoms of N, N22**

Start (Å):
N -3.25 -2.16 0.00
N -1.62 -2.03 -0.01
N -0.07 -2.11 0.05
N 1.30 -2.08 -0.05
N 2.82 -2.12 -0.03
N 2.94 -0.93 -0.01
N 3.10 0.54 -0.07
N 3.13 2.06 0.03
N 1.74 2.08 -0.02
N 0.20 1.96 -0.08
N -1.22 2.02 0.07
N -2.78 2.02 -0.01
N -3.06 0.92 -0.04
N -3.10 -0.58 -0.02
N -3.05 -2.01 -1.52
N -3.00 -1.99 -3.15
N -3.08 1.99 -1.52
N -3.11 1.97 -3.14
N 3.07 -2.03 -1.53
N 2.97 -2.10 -3.12
N 3.12 2.08 -1.61
N 3.04 2.03 -3.06

Relaxed: N7, N3 and 6 N2 (nitrogen)
Energy released: 6520 kJ/mol, ±2%

Heated to 2200 K, 1.5 ps at each temperature: 2 N3 and 8 N2